Isomers, computed (gas phase, 298.15 K, ±1 kJ/mol)

C7H8F4O2:

isomer: enthalpy above the lowest of these (kJ/mol)
- COC(=O)[C@H]1[C@H](C(F)(F)F)C[C@@H]1F: 0
- COC(=O)[C@@H]1[C@H](F)C[C@H]1C(F)(F)F: 3
- COC(=O)[C@@H]1[C@@H](F)C[C@@H]1C(F)(F)F: 9
- COC(=O)[C@@H]1[C@H](C(F)(F)F)C[C@@H]1F: 25

C5H7F3O:

- OC/C=C/CC(F)(F)F: 0
- OC/C=C\CC(F)(F)F: 7

C17H21F3N2OS:

- O=C(N[C@@H]1CC[C@H]2CN(C(F)(F)F)CS[C@@H]2CC1)c1ccccc1: 0
- O=C(N[C@@H]1CC[C@H]2CN(C(F)(F)F)CS[C@H]2CC1)c1ccccc1: 1
- O=C(N[C@@H]1CC[C@@H]2CN(C(F)(F)F)CS[C@H]2CC1)c1ccccc1: 2
- O=C(N[C@@H]1CC[C@@H]2CN(C(F)(F)F)CS[C@@H]2CC1)c1ccccc1: 9